# Tautomers, calculated (isolated molecules, 298.15 K, ±0.6 kcal/mol)

| tautomer A | tautomer B | ΔH (A to B) (kcal/mol) | ΔG (A to B) (kcal/mol) | B at equilibrium (%) |
| --- | --- | --- | --- | --- |
| COC1=C(F)C=CCC1=S | COc1c(F)cccc1S | -26.1 | -25.8 | >99 |
| S=C1COC=C1Cl | Sc1cocc1Cl | -5.6 | -6.1 | >99 |
| CC(N=C(O)c1ccccc1)S(C)(=O)=O | CC(NC(=O)c1ccccc1)S(C)(=O)=O | -10.2 | -11.0 | >99 |
| C=CC=C(C(=O)C=C(O)O)C(C)C | C=CC=C(C(=O)CC(=O)O)C(C)C | -4.0 | -4.9 | >99 |
| C=CC=C(C(O)=CC(=O)O)C(C)C | C=CC=C(C(=O)CC(=O)O)C(C)C | 2.2 | 1.3 | 10 |